Calculated reaction thermochemistry (gas phase, 298.15 K, ±0.8 kcal/mol)

reaction,heat of reaction (kcal/mol),ΔG (kcal/mol)
CS(=O)(=O)COc1cccc(C=O)c1 + ClCl (chlorine) = CS(=O)(=O)C(Cl)Oc1cccc(C=O)c1 + Cl (hydrogen chloride),-26.7,-26.1
CS(=O)(=O)COc1cccc(C=O)c1 + CN (methylamine) = CN=Cc1cccc(OCS(C)(=O)=O)c1 + O (water),-5.5,-4.3
CS(=O)(=O)COc1cccc(CN)c1 + C (methane) = CN (methylamine) + Cc1cccc(OCS(C)(=O)=O)c1,4.2,1.7
CS(=O)(=O)COc1cccc(CN)c1 + ClCl (chlorine) = CS(=O)(=O)C(Cl)Oc1cccc(CN)c1 + Cl (hydrogen chloride),-26.9,-26.3